Conformers, computed (gas phase, atoms numbered as in the SMILES, hydrogens last, ±0.004 eV)

**C[Si](C)(C)[C@@H]1CC[C@H](CN)C1**

conformer: shape, relative energy (eV)
1: C1-Si2-C5-C6 58°; C7-C8-C9-N10 179°; C8-C9-N10-H29 66°, 0.000
2: C1-Si2-C5-C6 -60°; C7-C8-C9-N10 65°; C8-C9-N10-H29 177°, 0.003
3: C1-Si2-C5-C6 58°; C7-C8-C9-N10 -180°; C8-C9-N10-H29 58°, 0.006
4: C1-Si2-C5-C6 -61°; C7-C8-C9-N10 63°; C8-C9-N10-H29 -58°, 0.009
5: C1-Si2-C5-C6 -61°; C7-C8-C9-N10 -59°; C8-C9-N10-H29 60°, 0.038

**C[Si](C)(C)[C@@H]1CC[C@@H](CO)C1**

1: C1-Si2-C5-C6 -56°; C7-C8-C9-O10 -65°; C8-C9-O10-H29 61°, 0.000
2: C1-Si2-C5-C6 63°; C7-C8-C9-O10 -178°; C8-C9-O10-H29 -61°, 0.005
3: C1-Si2-C5-C6 -177°; C7-C8-C9-O10 -64°; C8-C9-O10-H29 179°, 0.006
4: C1-Si2-C5-C6 63°; C7-C8-C9-O10 -179°; C8-C9-O10-H29 -179°, 0.009
5: C1-Si2-C5-C6 -61°; C7-C8-C9-O10 -179°; C8-C9-O10-H29 -62°, 0.028

**C[Si](C)(C)[C@@H]1CC[C@H](CO)C1**

1: C1-Si2-C5-C6 -61°; C7-C8-C9-O10 178°; C8-C9-O10-H29 63°, 0.000
2: C1-Si2-C5-C6 179°; C7-C8-C9-O10 180°; C8-C9-O10-H29 -180°, 0.003
3: C1-Si2-C5-C6 179°; C7-C8-C9-O10 63°; C8-C9-O10-H29 180°, 0.008

**C[Si](C)(C)[C@@H]1CC[C@@H](Cc2ccccc2)C1**

1: C1-Si2-C5-C6 -56°; C7-C8-C9-C10 179°; C8-C9-C10-C11 75°, 0.000
2: C1-Si2-C5-C6 -175°; C7-C8-C9-C10 -179°; C8-C9-C10-C11 78°, 0.001
3: C1-Si2-C5-C6 -56°; C7-C8-C9-C10 -65°; C8-C9-C10-C11 98°, 0.008
4: C1-Si2-C5-C6 -59°; C7-C8-C9-C10 -64°; C8-C9-C10-C11 96°, 0.014
5: C1-Si2-C5-C6 177°; C7-C8-C9-C10 -62°; C8-C9-C10-C11 -79°, 0.021

**C[Si](C)(C)[C@@H]1CC[C@H](Cc2ccccc2)C1**

1: C1-Si2-C5-C6 -66°; C7-C8-C9-C10 -59°; C8-C9-C10-C11 86°, 0.000
2: C1-Si2-C5-C6 57°; C7-C8-C9-C10 179°; C8-C9-C10-C11 98°, 0.000
3: C1-Si2-C5-C6 -59°; C7-C8-C9-C10 -180°; C8-C9-C10-C11 -74°, 0.004
4: C1-Si2-C5-C6 176°; C7-C8-C9-C10 66°; C8-C9-C10-C11 -99°, 0.005
5: C1-Si2-C5-C6 59°; C7-C8-C9-C10 63°; C8-C9-C10-C11 75°, 0.006

**C[Si](C)(C)[C@@H]1CC[C@@H](O)C1**

1: C1-Si2-C5-C6 179°; C7-C8-O9-H26 172°, 0.000
2: C1-Si2-C5-C6 59°; C7-C8-O9-H26 -60°, 0.001
3: C1-Si2-C5-C6 -176°; C7-C8-O9-H26 -68°, 0.043
4: C1-Si2-C5-C6 179°; C7-C8-O9-H26 58°, 0.065